## Computed heats of reaction (isolated molecules, 298.15 K, from a machine-learned potential, ±0.8 kcal/mol)

reaction,reaction enthalpy (kcal/mol),Gibbs energy of reaction (kcal/mol)
COC(=O)CC(=O)Nc1ccccc1 + chlorine (ClCl) -> O=C(CC(=O)OCCl)Nc1ccccc1 + hydrogen chloride (Cl),-27.4,-26.6
COC(=O)CC(=O)Nc1ccccc1 + water (O) -> methanol (CO) + O=C(O)CC(=O)Nc1ccccc1,5.5,4.1
COC(=O)CC(=O)Nc1ccccc1 + chlorine (ClCl) -> COC(=O)CC(=O)Nc1cccc(Cl)c1 + hydrogen chloride (Cl),-29.4,-28.7
COC(=O)CC(=O)Nc1ccccc1 + nitric acid (O[N+](=O)[O-]) -> COC(=O)CC(=O)Nc1cccc([N+](=O)[O-])c1 + water (O),-30.7,-29.1